# Bird cut from copper, Cu36, calculated

Root-mean-square spreads of the atoms along three axes (Å): as cut 3.8 × 3.2 × 1.2, relaxed 2.9 × 2.3 × 1.3

Energy released: 14.7 eV, error not measured

* * *

# Bird cut from copper, Cu40

Root-mean-square spreads of the atoms along three axes (Å): as cut 4.3 × 2.9 × 1.2, relaxed 3.0 × 2.1 × 1.6

Energy released: 14.9 eV, error not measured

* * *

# Chain link cut from lithium fluoride, Li21F21, heated, 1.5 ps at each temperature

temperature (K): 300, 700, 1100, 1600, 2200
bonds left from before heating: 97%, 93%, 84%, 43%, 33%
pieces: 1, 1, 1, 1, 2
outcome: bends but holds, bends but holds, rearranges, loses its order, loses its order and sheds a piece

Pieces at the end of 2200 K: Li20F20 and LiF

* * *

# Cross cut from diamond, C62H90, heated, 1.5 ps at each temperature

temperature (K),bonds left from before heating,pieces,outcome
300,100%,1,holds its shape
700,100%,1,holds its shape
1100,100%,1,holds its shape
1600,100%,1,holds its shape
2200,100%,1,holds its shape

* * *

# Fish cut from copper chloride, Cu11Cl11

Root-mean-square spreads of the atoms along three axes (Å): as cut 4.8 × 1.6 × 1.2, relaxed 3.3 × 1.6 × 1.4

Energy released: 13.0 eV, ±2%

* * *

# Six-legged bug cut from calcium oxide, Ca18O18

Root-mean-square spreads of the atoms along three axes (Å): as cut 4.1 × 3.2 × 1.5, relaxed 3.3 × 2.1 × 1.7

Energy released: 45.5 eV, ±2%